Relaxed molecules: calculated positions (Å); atoms in the order of the SMILES, hydrogens last

{"atoms": ["O", "C", "O", "C", "C", "C", "C", "C", "C", "O", "H", "H", "H", "H", "H", "H", "H", "H", "H", "H", "H", "H"],
 "positions": [[-2.334, -0.25, 1.141], [-1.603, -1.21, 1.153], [-2.053, -2.451, 1.421], [-0.127, -1.198, 0.879], [0.433, 0.202, 0.754], [1.928, 0.361, 0.401], [1.551, 1.601, -0.441], [0.088, 1.098, -0.466], [-0.223, 0.36, -1.749], [-1.453, -0.344, -1.713], [-3.006, -2.371, 1.556], [0.03, -1.777, -0.032], [0.371, -1.743, 1.684], [0.21, 0.762, 1.662], [2.625, 0.497, 1.223], [2.278, -0.459, -0.226], [2.043, 1.721, -1.406], [1.654, 2.523, 0.126], [-0.686, 1.844, -0.283], [0.55, -0.383, -1.964], [-0.219, 1.078, -2.577], [-2.058, 0.143, -1.147]]}

Bonds of each atom but hydrogen, with their lengths:
O1: C2 1.207
C2: O1 1.207, O3 1.347, C4 1.501
O3: C2 1.347, H11 0.966
C4: C2 1.501, C5 1.513, H12 1.091, H13 1.092
C5: C4 1.513, C6 1.544, C8 1.552, H14 1.090
C6: C5 1.544, C7 1.546, H15 1.086, H16 1.090
C7: C6 1.546, C8 1.547, H17 1.090, H18 1.087
C8: C5 1.552, C7 1.547, C9 1.512, H19 1.090
C9: C8 1.512, O10 1.418, H20 1.094, H21 1.096
O10: C9 1.418, H22 0.961

Double bond: O1=C2

SMILES: O=C(O)C[C@H]1CC[C@H]1CO

---

{"atoms": ["C", "C", "C", "C", "C", "C", "N", "N", "C", "C", "H", "H", "H", "H", "H", "H", "H", "H", "H", "H", "H", "H", "H", "H", "H", "H"],
 "positions": [[-2.295, 1.363, -2.605], [-1.925, 1.643, -1.492], [-1.439, 1.963, -0.151], [-0.092, 1.297, 0.153], [-0.168, -0.231, 0.19], [-0.784, -0.73, 1.491], [-1.003, -2.167, 1.402], [1.115, -0.91, -0.036], [2.209, -0.391, 0.765], [1.482, -0.929, -1.439], [-2.634, 1.121, -3.581], [-1.339, 3.046, -0.063], [-2.188, 1.659, 0.581], [0.276, 1.676, 1.11], [0.623, 1.611, -0.61], [-0.822, -0.566, -0.619], [-1.746, -0.238, 1.639], [-0.141, -0.43, 2.329], [-1.277, -2.548, 2.296], [-0.128, -2.6, 1.132], [2.525, 0.619, 0.467], [1.934, -0.367, 1.818], [3.068, -1.052, 0.659], [1.684, 0.071, -1.851], [0.681, -1.382, -2.021], [2.383, -1.528, -1.566]]}

Bonds of each atom but hydrogen, with their lengths:
C1: C2 1.206, H11 1.061
C2: C1 1.206, C3 1.462
C3: C2 1.462, C4 1.533, H12 1.091, H13 1.091
C4: C3 1.533, C5 1.530, H14 1.093, H15 1.092
C5: C4 1.530, C6 1.524, N8 1.469, H16 1.093
C6: C5 1.524, N7 1.456, H17 1.091, H18 1.098
N7: C6 1.456, H19 1.010, H20 1.013
N8: C5 1.469, C9 1.452, C10 1.450
C9: N8 1.452, H21 1.099, H22 1.089, H23 1.089
C10: N8 1.450, H24 1.100, H25 1.089, H26 1.089

Triple bond: C1#C2

SMILES: C#CCC[C@H](CN)N(C)C